Conformers (computed, isolated molecules, atoms numbered as in the SMILES, hydrogens last, from a machine-learned potential, ±0.4 kJ/mol)

CC(=O)CC[C@H](N=O)C(F)F:

conformer: shape, relative energy (kJ/mol)
1: C1-C2-C4-C5 -169°; C2-C4-C5-C6 59°; C4-C5-C6-N7 177°; C5-C6-N7-O8 12°; C5-C6-C9-F10 44°, 0.0
2: C1-C2-C4-C5 167°; C2-C4-C5-C6 -66°; C4-C5-C6-N7 -66°; C5-C6-N7-O8 98°; C5-C6-C9-F10 -60°, 1.3
3: C1-C2-C4-C5 179°; C2-C4-C5-C6 -68°; C4-C5-C6-N7 -77°; C5-C6-N7-O8 3°; C5-C6-C9-F10 -177°, 6.6
4: C1-C2-C4-C5 -166°; C2-C4-C5-C6 60°; C4-C5-C6-N7 174°; C5-C6-N7-O8 97°; C5-C6-C9-F10 -69°, 6.7
5: C1-C2-C4-C5 179°; C2-C4-C5-C6 -176°; C4-C5-C6-N7 63°; C5-C6-N7-O8 101°; C5-C6-C9-F10 -171°, 8.4

CC(=O)CC[C@H](N=O)[S@](C)=O:

1: C1-C2-C4-C5 180°; C2-C4-C5-C6 -67°; C4-C5-C6-N7 -66°; C5-C6-N7-O8 -20°; C5-C6-S9-C10 177°, 0.0
2: C1-C2-C4-C5 159°; C2-C4-C5-C6 -96°; C4-C5-C6-N7 180°; C5-C6-N7-O8 148°; C5-C6-S9-C10 60°, 1.4
3: C1-C2-C4-C5 159°; C2-C4-C5-C6 -95°; C4-C5-C6-N7 -176°; C5-C6-N7-O8 -2°; C5-C6-S9-C10 60°, 2.5
4: C1-C2-C4-C5 171°; C2-C4-C5-C6 176°; C4-C5-C6-N7 -81°; C5-C6-N7-O8 146°; C5-C6-S9-C10 61°, 6.9